Reaction enthalpies from bond strengths (computed, isolated molecules, 298.15 K, bond dissociation enthalpies in kJ/mol, ±1.9 kJ/mol)

CNCC(C)(C)C + N -> CN + CC(C)(C)CN; broken C-N in CNCC(C)(C)C 336.1, N-H in N 448.6; formed C-N in CN 352.4, N-H in CC(C)(C)CN 413.6; ΔH 784.7 - 766.0 = 18.7 kJ/mol

NC(=O)C1COOO1 + [H][H] -> N + O=CC1COOO1; broken N-C in NC(=O)C1COOO1 432.8, H-H in [H][H] 435.4; formed N-H in N 448.6, C-H in O=CC1COOO1 379.5; ΔH 868.2 - 828.1 = 40.1 kJ/mol